# Conformers of Nc1ccc([C@@H]2CC[C@H](C3CC3)C2)cc1 (calculated, gas phase, atoms numbered as in the SMILES, hydrogens last, from a machine-learned potential, ±0.1 kcal/mol)

conformer: shape | energy above the lowest (kcal/mol)
1: H16-N1-C2-C3 -27°; C4-C5-C6-C7 -126°; C8-C9-C10-C11 157° | 0.00
2: H16-N1-C2-C3 28°; C4-C5-C6-C7 62°; C8-C9-C10-C11 85° | 0.01
3: H16-N1-C2-C3 -156°; C4-C5-C6-C7 -174°; C8-C9-C10-C11 85° | 0.80
4: H16-N1-C2-C3 -155°; C4-C5-C6-C7 -115°; C8-C9-C10-C11 -148° | 0.92
5: H16-N1-C2-C3 26°; C4-C5-C6-C7 -41°; C8-C9-C10-C11 87° | 1.01